**Calculated conformers of CC(=O)C[P@@](C)[C@@]1(S(C)(=O)=O)CCNC1 (isolated molecules, atoms numbered as in the SMILES, hydrogens last, ±0.4 kJ/mol)**

conformer,shape,relative energy (kJ/mol)
1,C1-C2-C4-P5 157°; C2-C4-P5-C6 167°; C4-P5-C7-S8 65°; P5-C7-S8-C9 49°,0.00
2,C1-C2-C4-P5 169°; C2-C4-P5-C6 78°; C4-P5-C7-S8 -39°; P5-C7-S8-C9 -171°,2.62
3,C1-C2-C4-P5 85°; C2-C4-P5-C6 72°; C4-P5-C7-S8 177°; P5-C7-S8-C9 -65°,5.08
4,C1-C2-C4-P5 81°; C2-C4-P5-C6 -44°; C4-P5-C7-S8 172°; P5-C7-S8-C9 -65°; hydrogen bond N14-H···O3 2.12 Å,5.44